Conformers, calculated (isolated molecules, atoms numbered as in the SMILES, hydrogens last, from a machine-learned potential, ±0.1 kcal/mol):

**CC(=O)[C@]1(NC[C@@]2(C)[C@H](C)C[C@@H]2OCF)CCCc2nnncc21**

conformer	shape	ΔE (kcal/mol)
1	C1-C2-C4-N5 -56°; C2-C4-N5-C6 -66°; C4-N5-C6-C7 168°; N5-C6-C7-C8 169°; C11-C12-O13-C14 155°	0.00
2	C1-C2-C4-N5 168°; C2-C4-N5-C6 -68°; C4-N5-C6-C7 158°; N5-C6-C7-C8 50°; C11-C12-O13-C14 160°	0.18
3	C1-C2-C4-N5 -125°; C2-C4-N5-C6 -172°; C4-N5-C6-C7 -172°; N5-C6-C7-C8 172°; C11-C12-O13-C14 172°	0.81
4	C1-C2-C4-N5 -57°; C2-C4-N5-C6 -66°; C4-N5-C6-C7 166°; N5-C6-C7-C8 175°; C11-C12-O13-C14 81°	1.73

**CC(=O)[C@]1(NC[C@@]2(C)[C@@H](C)C[C@H]2OCF)CCCc2nnncc21**

conformer	shape	ΔE (kcal/mol)
1	C1-C2-C4-N5 -57°; C2-C4-N5-C6 -65°; C4-N5-C6-C7 180°; N5-C6-C7-C8 54°; C11-C12-O13-C14 -150°	0.00
2	C1-C2-C4-N5 34°; C2-C4-N5-C6 177°; C4-N5-C6-C7 -175°; N5-C6-C7-C8 177°; C11-C12-O13-C14 -164°; hydrogen bond N5-H···O13 2.14 Å	0.21
3	C1-C2-C4-N5 164°; C2-C4-N5-C6 -65°; C4-N5-C6-C7 -173°; N5-C6-C7-C8 58°; C11-C12-O13-C14 -82°; hydrogen bond N5-H···O13 2.12 Å	1.44
4	C1-C2-C4-N5 -124°; C2-C4-N5-C6 -172°; C4-N5-C6-C7 170°; N5-C6-C7-C8 -54°; C11-C12-O13-C14 -170°	1.80
5	C1-C2-C4-N5 -110°; C2-C4-N5-C6 32°; C4-N5-C6-C7 179°; N5-C6-C7-C8 176°; C11-C12-O13-C14 -75°; hydrogen bond N5-H···O13 2.13 Å	3.99

**CCC/C=C/OC(C)=O**

conformer	shape	ΔE (kcal/mol)
1	C1-C2-C3-C4 -179°; C2-C3-C4-C5 -118°; C4-C5-O6-C7 -179°; C5-O6-C7-C8 -180°	0.00
2	C1-C2-C3-C4 65°; C2-C3-C4-C5 -118°; C4-C5-O6-C7 -179°; C5-O6-C7-C8 -179°	0.06
3	C1-C2-C3-C4 -180°; C2-C3-C4-C5 0°; C4-C5-O6-C7 180°; C5-O6-C7-C8 180°	0.42
4	C1-C2-C3-C4 -63°; C2-C3-C4-C5 -115°; C4-C5-O6-C7 -179°; C5-O6-C7-C8 -180°	0.51
5	C1-C2-C3-C4 71°; C2-C3-C4-C5 10°; C4-C5-O6-C7 177°; C5-O6-C7-C8 -180°	1.35

**CCC/C=C\OC(C)=O**

conformer	shape	ΔE (kcal/mol)
1	C1-C2-C3-C4 66°; C2-C3-C4-C5 -111°; C4-C5-O6-C7 -179°; C5-O6-C7-C8 -179°	0.00
2	C1-C2-C3-C4 66°; C2-C3-C4-C5 -115°; C4-C5-O6-C7 179°; C5-O6-C7-C8 179°	0.01
3	C1-C2-C3-C4 -178°; C2-C3-C4-C5 -115°; C4-C5-O6-C7 -180°; C5-O6-C7-C8 -180°	0.09
4	C1-C2-C3-C4 -63°; C2-C3-C4-C5 -103°; C4-C5-O6-C7 180°; C5-O6-C7-C8 179°	0.61